Computed proton affinities (isolated molecules, 298.15 K, ±0.4 kcal/mol)

**CC(C)CCC#N**

ion formed: atom, proton affinity (kcal/mol)
- CC(C)CCC#[NH+]: N, 192.1

**CC(Cl)C#N**

- CC(Cl)C#[NH+]: N, 182.6

**CC(S)C#N**

- CC(S)C#[NH+]: N, 188.4
- CC([SH2+])C#N: S, 175.0